Effects of one substituent (computed, isolated molecules, 298.15 K, ±0.5 kcal/mol):

Bond dissociation enthalpy

substituent	molecule	product	bond dissociation enthalpy (kcal/mol)
vinyl	C=CCSCC(F)(F)F	[CH2]C=C + FC(F)(F)C[S]	61.8
4-chlorophenyl	FC(F)(F)CSCc1ccc(Cl)cc1	FC(F)(F)C[S] + [CH2]c1ccc(Cl)cc1	63.7
phenyl	FC(F)(F)CSCc1ccccc1	FC(F)(F)C[S] + [CH2]c1ccccc1	64.2
formyl	O=CCSCC(F)(F)F	[CH2]C=O + FC(F)(F)C[S]	67.5
methylthio	CSCSCC(F)(F)F	[CH2]SC + FC(F)(F)C[S]	68.6
mercapto	FC(F)(F)CSCS	FC(F)(F)C[S] + [CH2]S	68.7
acetyl	CC(=O)CSCC(F)(F)F	[CH2]C(C)=O + FC(F)(F)C[S]	69.2
amino	NCSCC(F)(F)F	[CH2]N + FC(F)(F)C[S]	69.2
acetamido	CC(=O)NCSCC(F)(F)F	[CH2]NC(C)=O + FC(F)(F)C[S]	69.8
nitro	O=[N+]([O-])CSCC(F)(F)F	[CH2][N+](=O)[O-] + FC(F)(F)C[S]	72.4
cyclopropyl	FC(F)(F)CSCC1CC1	FC(F)(F)C[S] + [CH2]C1CC1	72.8
bromo	FC(F)(F)CSCBr	FC(F)(F)C[S] + [CH2]Br	73.5
H	CSCC(F)(F)F	[CH3] + FC(F)(F)C[S]	74.6
isopropyl	CC(C)CSCC(F)(F)F	[CH2]C(C)C + FC(F)(F)C[S]	74.9
trifluoromethyl	FC(F)(F)CSCC(F)(F)F	[CH2]C(F)(F)F + FC(F)(F)C[S]	75.0
tert-butyl	CC(C)(C)CSCC(F)(F)F	[CH2]C(C)(C)C + FC(F)(F)C[S]	75.1
methylsulfinyl	CS(=O)CSCC(F)(F)F	[CH2]S(C)=O + FC(F)(F)C[S]	75.5
aminomethyl	NCCSCC(F)(F)F	[CH2]CN + FC(F)(F)C[S]	75.6
fluoro	FCSCC(F)(F)F	[CH2]F + FC(F)(F)C[S]	75.8
methylsulfonyl	CS(=O)(=O)CSCC(F)(F)F	[CH2]S(C)(=O)=O + FC(F)(F)C[S]	77.5

substituent	molecule	product	bond dissociation enthalpy (kcal/mol)
vinyl	C=CCC(O)CC(=O)O	[CH2]C=C + O=C(O)C[CH]O	72.3
ethynyl	C#CCC(O)CC(=O)O	C#C[CH2] + O=C(O)C[CH]O	76.5
dimethylamino	CN(C)CC(O)CC(=O)O	[CH2]N(C)C + O=C(O)C[CH]O	79.0
formyl	O=CCC(O)CC(=O)O	[CH2]C=O + O=C(O)C[CH]O	80.0
mercapto	O=C(O)CC(O)CS	O=C(O)C[CH]O + [CH2]S	80.3
acetyl	CC(=O)CC(O)CC(=O)O	[CH2]C(C)=O + O=C(O)C[CH]O	82.0
carboxy	O=C(O)CC(O)CC(=O)O	[CH2]C(=O)O + O=C(O)C[CH]O	83.5
acetamido	CC(=O)NCC(O)CC(=O)O	[CH2]NC(C)=O + O=C(O)C[CH]O	83.7
chloro	O=C(O)CC(O)CCl	O=C(O)C[CH]O + [CH2]Cl	84.5
hydroxy	O=C(O)CC(O)CO	O=C(O)C[CH]O + [CH2]O	85.3
carbamoyl	NC(=O)CC(O)CC(=O)O	[CH2]C(N)=O + O=C(O)C[CH]O	85.5
tert-butyl	CC(C)(C)CC(O)CC(=O)O	[CH2]C(C)(C)C + O=C(O)C[CH]O	85.6
acetoxy	CC(=O)OCC(O)CC(=O)O	[CH2]OC(C)=O + O=C(O)C[CH]O	85.7
nitro	O=C(O)CC(O)C[N+](=O)[O-]	O=C(O)C[CH]O + [CH2][N+](=O)[O-]	86.2
bromo	O=C(O)CC(O)CBr	O=C(O)C[CH]O + [CH2]Br	86.5
methyl	CCC(O)CC(=O)O	[CH2]C + O=C(O)C[CH]O	86.5
ethyl	CCCC(O)CC(=O)O	[CH2]CC + O=C(O)C[CH]O	86.8
hydroxymethyl	O=C(O)CC(O)CCO	O=C(O)C[CH]O + [CH2]CO	88.0
benzyl	O=C(O)CC(O)CCc1ccccc1	O=C(O)C[CH]O + [CH2]Cc1ccccc1	88.2
aminomethyl	NCCC(O)CC(=O)O	[CH2]CN + O=C(O)C[CH]O	89.4

Proton affinity

substituent	molecule	product	proton affinity (kcal/mol)
trifluoromethyl	Nc1ccc(CC(C(=O)O)C(F)(F)F)cc1	Nc1ccc(CC(C(O)=[OH+])C(F)(F)F)cc1	196.1
cyanomethyl	N#CCC(Cc1ccc(N)cc1)C(=O)O	N#CCC(Cc1ccc(N)cc1)C(O)=[OH+]	200.0
mercapto	Nc1ccc(CC(S)C(=O)O)cc1	Nc1ccc(CC(S)C(O)=[OH+])cc1	204.7
H	Nc1ccc(CCC(=O)O)cc1	Nc1ccc(CCC(O)=[OH+])cc1	205.8
trimethylsilyl	C[Si](C)(C)C(Cc1ccc(N)cc1)C(=O)O	C[Si](C)(C)C(Cc1ccc(N)cc1)C(O)=[OH+]	212.2
carboxymethyl	Nc1ccc(CC(CC(=O)O)C(=O)O)cc1	Nc1ccc(CC(CC(=O)O)C(O)=[OH+])cc1	212.4